## Effects of one substituent, computed (isolated molecules, 298.15 K, from a machine-learned potential, ±0.6 kcal/mol)

### Bond dissociation enthalpy

substituent: molecule, product, bond dissociation enthalpy (kcal/mol)
ethyl: CCc1ccc(OC)s1, CCc1[c]cc(OC)s1 + [H], 114.7
trifluoromethyl: COc1ccc(C(F)(F)F)s1, COc1c[c]c(C(F)(F)F)s1 + [H], 116.5
tert-butyl: COc1ccc(C(C)(C)C)s1, COc1c[c]c(C(C)(C)C)s1 + [H], 114.2
cyano: COc1ccc(C#N)s1, COc1c[c]c(C#N)s1 + [H], 116.6
ethynyl: C#Cc1ccc(OC)s1, C#Cc1[c]cc(OC)s1 + [H], 116.0

### Oxidation of the C(=O)-H group with hydrogen peroxide with OO

substituent: molecule, product, reaction enthalpy (kcal/mol)
4-methoxyphenyl: COc1ccc(C(=O)CCC=O)cc1, COc1ccc(C(=O)CCC(=O)O)cc1 + O, -88.7
benzyl: O=CCCC(=O)Cc1ccccc1, O=C(O)CCC(=O)Cc1ccccc1 + O, -88.6
methoxy: COC(=O)CCC=O, COC(=O)CCC(=O)O + O, -88.6
silyl: O=CCCC(=O)[SiH3], O=C(O)CCC(=O)[SiH3] + O, -88.5
methoxycarbonyl: COC(=O)C(=O)CCC=O, COC(=O)C(=O)CCC(=O)O + O, -88.6